Calculated isomers (isolated molecules, 298.15 K):

C6H8N2O3 (±0.2 kcal/mol)

isomer: relative enthalpy (kcal/mol)
C=C(C)CC(=O)/N=C\[N+](=O)[O-]: 0.0
C=C(C)CC(=O)/N=C/[N+](=O)[O-]: 1.0

C8H10N2OS (±0.5 kcal/mol)

c1nc2c([nH]1)CS[C@H]1CCO[C@@H]21: 17.4
C=CCOc1cnnc(SC)c1: 58.5
NCC(=O)SCc1ccncc1: 11.6
CSc1ccc(NC(C)=O)cn1: 0.0
O=C(CC1CCC1)c1ncsn1: 32.9
O=C(c1cn[nH]c1)[C@H]1CCCS1: 18.7
CSC[C@H](N=O)c1ccncc1: 67.9
C=CCNC(=O)Nc1cccs1: 17.2

C6H10O (±0.17 kcal/mol)

CO/C=C\C1CC1: 0.5
CO/C=C/C1CC1: 0.0

C13H18O (±0.2 kcal/mol)

CC(C)(C)/C=C(\c1ccco1)C1CC1: 0.0
CC(C)(C)/C=C(/c1ccco1)C1CC1: 0.0

C11H9N (±0.2 kcal/mol)

C=C/C=C/c1ccc(C#N)cc1: 0.0
C=C/C=C\c1ccc(C#N)cc1: 2.6

C14H13N (±0.2 kcal/mol)

CC#C[C@@H]1C=C[C@H](c2ccncc2)C=C1: 0.0
CC#C[C@@H]1C=C[C@@H](c2ccncc2)C=C1: 0.4

C6H10FNO (±0.19 kcal/mol)

C=C(F)CO/C=C/CN: 0.0
C=C(F)CO/C=C\CN: 1.5

C11H8BrFO (±0.2 kcal/mol)

C=C/C=C(\Br)C(=O)c1ccc(F)cc1: 0.0
C=C/C=C(/Br)C(=O)c1ccc(F)cc1: 1.5